**Computed bonds broken and formed (gas phase, 298.15 K, bond dissociation enthalpies in kcal/mol, machine-learned potential, ±0.6 kcal/mol)**

C=Cc1ccc2nc(C(C)C)[nH]c2c1 + ammonia, N → methylamine, CN + C=Cc1ccc2nc(CC)[nH]c2c1; broken C-C in C=Cc1ccc2nc(C(C)C)[nH]c2c1 75.9, N-H in ammonia, N 107.2; formed C-N in methylamine, CN 84.2, C-H in C=Cc1ccc2nc(CC)[nH]c2c1 86.4; ΔH 183.1 - 170.6 = 12.5 kcal/mol